# Conformers, calculated (gas phase, atoms numbered as in the SMILES, hydrogens last, ±0.4 kJ/mol)

## C(=N/C1CCCCC1)/[C@H]1CCSC1

conformer,shape,energy above the lowest (kJ/mol)
1,C1-N2-C3-C4 -90°; N2-C1-C9-C10 134°; N2 on C3 equatorial,0.00
2,C1-N2-C3-C4 -126°; N2-C1-C9-C10 158°; N2 on C3 equatorial,0.33
3,C1-N2-C3-C4 89°; N2-C1-C9-C10 113°; N2 on C3 equatorial,0.48
4,C1-N2-C3-C4 -89°; N2-C1-C9-C10 -12°; N2 on C3 equatorial,18.44
5,C1-N2-C3-C4 -89°; N2-C1-C9-C10 126°,23.82

## C(=N/C1CCCCC1)/[C@H]1OC[C@H]2[C@H]3NCC[C@H]3O[C@H]21

conformer,shape,energy above the lowest (kJ/mol)
1,C1-N2-C3-C4 -131°; N2-C1-C9-O10 169°; N2 on C3 equatorial,0.00
2,C1-N2-C3-C4 118°; N2-C1-C9-O10 164°; N2 on C3 equatorial,16.73
3,C1-N2-C3-C4 -135°; N2-C1-C9-O10 162°; N2 on C3 axial,20.25
4,C1-N2-C3-C4 -106°; N2-C1-C9-O10 58°; N2 on C3 equatorial,26.73
5,C1-N2-C3-C4 -135°; N2-C1-C9-O10 168°,27.57

## C(=N\C1CCCCC1)/c1ccc2ncncc2c1

conformer,shape,energy above the lowest (kJ/mol)
1,C1-N2-C3-C4 119°; N2-C1-C9-C10 0°; N2 on C3 equatorial,0.00
2,C1-N2-C3-C4 119°; N2-C1-C9-C10 0°; N2 on C3 axial,3.24
3,C1-N2-C3-C4 121°; N2-C1-C9-C10 180°; N2 on C3 equatorial,3.45

## C(=N/C1CCCCCC1)/[C@]12CCC[C@H]1COCC2

conformer,shape,energy above the lowest (kJ/mol)
1,C1-N2-C3-C4 122°; N2-C1-C10-C11 -63°; C1 on C10 equatorial; C11 on C10 axial; C13 on C14 equatorial,0.00
2,C1-N2-C3-C4 -116°; N2-C1-C10-C11 -63°; C1 on C10 equatorial; C11 on C10 axial; C13 on C14 equatorial,0.92
3,C1-N2-C3-C4 -116°; N2-C1-C10-C11 173°; C1 on C10 equatorial; C11 on C10 axial; C13 on C14 equatorial,1.24
4,C1-N2-C3-C4 -128°; N2-C1-C10-C11 -61°; C1 on C10 equatorial; C11 on C10 axial; C13 on C14 equatorial,1.52
5,C1-N2-C3-C4 154°; N2-C1-C10-C11 -25°; C1 on C10 equatorial; C11 on C10 axial; C13 on C14 equatorial,11.14